Computed reaction enthalpies from bond strengths (isolated molecules, 298.15 K, bond dissociation enthalpies in kJ/mol, machine-learned potential, ±2 kJ/mol)

OCC(CO)CCl + Br → OCBr + OCCCCl; broken C-C in OCC(CO)CCl 363.5, Br-H in Br 364.7; formed C-Br in OCBr 287.5, C-H in OCCCCl 416.7; ΔH 728.2 - 704.2 = 24.0 kJ/mol

O=C(CC(F)F)OO + O → OO + O=C(O)CC(F)F; broken O-O in O=C(CC(F)F)OO 196.2, O-H in O 496.4; formed O-O in OO 209.5, O-H in O=C(O)CC(F)F 466.3; ΔH 692.6 - 675.8 = 16.8 kJ/mol

CC(=O)C(=O)CB(O)O + F → O=C(F)CB(O)O + CC=O; broken C-C in CC(=O)C(=O)CB(O)O 311.2, F-H in F 570.3; formed C-F in O=C(F)CB(O)O 511.3, C-H in CC=O 372.9; ΔH 881.5 - 884.2 = -2.7 kJ/mol

O=CN(Br)C(=O)O + Br → O=CBr + O=C(O)NBr; broken C-N in O=CN(Br)C(=O)O 367.6, Br-H in Br 364.7; formed C-Br in O=CBr 283.1, N-H in O=C(O)NBr 410.9; ΔH 732.3 - 694.0 = 38.3 kJ/mol

C#CCC(=O)OCBr + OO → O=C(O)OCBr + C#CCO; broken C-C in C#CCC(=O)OCBr 336.7, O-O in OO 209.5; formed C-O in O=C(O)OCBr 470.2, C-O in C#CCO 337.1; ΔH 546.2 - 807.3 = -261.1 kJ/mol